A distorted molecule, computed positions (Å), displacements from the relaxed shape (Å), forces (kcal/mol/Å, ±0.2) and work on the way back, half of force times distance (kcal/mol). Atoms in the order of the SMILES, hydrogens last

# C[C@@H](O)[N+](=O)[O-]

atom x y z dx dy dz Fx Fy Fz work
C1 0.676 -0.904 0.357 -0.024 0.017 -0.004 18.3 -0.6 -4.5 0.2
C2 -0.288 -0.095 -0.508 -0.046 0.021 0.000 99.3 -14.6 -21.3 2.4
O3 -1.532 -0.426 -0.354 0.043 -0.013 -0.022 -97.9 16.4 62.0 2.9
N4 0.034 1.343 -0.162 0.037 -0.007 0.005 -33.9 -24.6 -21.7 0.6
O5 0.892 1.915 -0.754 -0.020 0.001 -0.017 40.0 16.1 -19.2 0.2
O6 -0.688 1.808 0.670 0.029 -0.023 -0.030 -25.4 23.0 42.9 1.3
H7 1.732 -0.600 0.171 0.000 0.029 -0.011 -17.3 -6.4 2.3 0.1
H8 0.549 -1.967 0.126 -0.026 0.006 0.007 1.7 6.5 0.9 0.0
H9 0.451 -0.744 1.411 -0.006 0.025 -0.001 -1.2 0.1 -0.1 0.0
H10 -0.041 -0.209 -1.564 -0.036 -0.010 0.000 4.7 5.1 1.5 0.1
H11 -1.839 -0.034 0.535 -0.003 0.041 0.003 11.8 -21.1 -42.7 0.5

Sum of the work: 8.4 kcal/mol. Energy above the relaxed shape: 8.1 kcal/mol